Computed conformers of C=C[C@@H](O)c1ccco1 (gas phase, atoms numbered as in the SMILES, hydrogens last, ±0.004 eV)

conformer: shape | relative energy (eV)
1: C1-C2-C3-O4 -6°; C2-C3-O4-H14 172°; C2-C3-C5-C6 -15° | 0.000
2: C1-C2-C3-O4 -132°; C2-C3-O4-H14 67°; C2-C3-C5-C6 109° | 0.014
3: C1-C2-C3-O4 5°; C2-C3-O4-H14 69°; C2-C3-C5-C6 118° | 0.014
4: C1-C2-C3-O4 120°; C2-C3-O4-H14 -48°; C2-C3-C5-C6 -110° | 0.025
5: C1-C2-C3-O4 8°; C2-C3-O4-H14 60°; C2-C3-C5-C6 -135° | 0.029

17
C=C[C@@H](O)c1ccco1 conformer 1, 0.000 eV
C -1.14 -0.01 -2.63
C -0.70 0.72 -1.62
C -1.05 0.46 -0.18
O -2.00 -0.59 -0.11
C 0.18 0.13 0.60
C 1.45 -0.22 0.28
C 2.12 -0.47 1.52
C 1.20 -0.26 2.50
O 0.01 0.11 1.96
H -0.86 0.23 -3.65
H -1.79 -0.85 -2.47
H -0.05 1.57 -1.78
H -1.48 1.38 0.24
H -2.11 -0.81 0.81
H 1.85 -0.29 -0.71
H 3.14 -0.77 1.66
H 1.24 -0.33 3.57

17
C=C[C@@H](O)c1ccco1 conformer 2, 0.014 eV
C 0.59 -0.12 -2.22
C -0.60 0.39 -1.91
C -1.09 0.69 -0.52
O -2.41 0.17 -0.34
C -0.17 0.22 0.55
C 0.65 0.85 1.43
C 1.28 -0.18 2.20
C 0.79 -1.35 1.74
O -0.10 -1.13 0.73
H 1.32 -0.36 -1.46
H 0.86 -0.30 -3.25
H -1.32 0.63 -2.69
H -1.20 1.77 -0.41
H -2.34 -0.78 -0.37
H 0.79 1.92 1.52
H 2.00 -0.06 3.00
H 0.95 -2.38 2.00

17
C=C[C@@H](O)c1ccco1 conformer 3, 0.014 eV
C 0.27 -2.78 -0.84
C -0.45 -1.73 -0.45
C -0.12 -0.86 0.73
O 1.11 -1.21 1.34
C -0.16 0.58 0.36
C -0.91 1.63 0.78
C -0.45 2.77 0.04
C 0.55 2.32 -0.76
O 0.74 0.98 -0.58
H -0.02 -3.37 -1.70
H 1.16 -3.08 -0.30
H -1.35 -1.45 -1.00
H -0.88 -1.01 1.50
H 1.81 -0.97 0.72
H -1.69 1.60 1.52
H -0.81 3.78 0.10
H 1.20 2.80 -1.47

17
C=C[C@@H](O)c1ccco1 conformer 4, 0.025 eV
C 0.66 -2.29 -1.60
C 0.73 -0.99 -1.30
C 0.94 -0.48 0.10
O 2.13 0.28 0.19
C -0.16 0.43 0.52
C -0.22 1.76 0.75
C -1.57 2.04 1.13
C -2.22 0.85 1.10
O -1.37 -0.15 0.73
H 0.52 -2.63 -2.62
H 0.73 -3.04 -0.83
H 0.66 -0.23 -2.07
H 0.97 -1.34 0.78
H 2.83 -0.23 -0.23
H 0.61 2.45 0.66
H -2.00 2.99 1.39
H -3.23 0.56 1.30